Enthalpies of isomers (calculated, isolated molecules, 298.15 K):

**C4H2F3NS (±0.4 kcal/mol)**

isomer: ΔH relative to the lowest isomer listed (kcal/mol)
FC(F)(F)c1cncs1: 0.0
FC(F)(F)c1nccs1: 1.1
FC(F)(F)c1ccns1: 2.2
Fc1scnc1C(F)F: 19.7

**C14H18N6O3S (±0.3 kcal/mol)**

NC(=O)c1ncncc1C(=O)NC(=O)N[C@@H]1CC[C@@H]2NCSC[C@H]21: 0.0
NC(=O)c1ncncc1C(=O)NC(=O)N[C@@H]1CC[C@H]2NCSC[C@@H]21: 0.8
NC(=O)c1ncncc1C(=O)NC(=O)N[C@@H]1CC[C@@H]2NCSC[C@@H]21: 1.0
NC(=O)c1ncncc1C(=O)NC(=O)N[C@@H]1CC[C@H]2NCSC[C@H]21: 2.0

**C6H11NO2S (±0.2 kcal/mol)**

C[S@@](=O)/C=C/C(=O)CCN: 0.0
C[S@@](=O)/C=C\C(=O)CCN: 2.2

**C10H11N5O2S (±0.3 kcal/mol)**

CC(=O)[C@@]1(C)c2nc3nnsc3nc2C[C@H]1NO: 0.0
CC(=O)[C@@]1(C)c2nc3nnsc3nc2C[C@@H]1NO: 0.6